**Computed electron affinities of radicals (isolated molecules, 298.15 K, ±2 kJ/mol)**

{"radical": "CN(C)[CH]C(=O)NCc1ccc(N)cc1", "anion": "CN(C)[CH-]C(=O)NCc1ccc(N)cc1", "electron_affinity_kj_per_mol": 117}
{"radical": "CP(C)C1[N]C1CCO", "anion": "CP(C)C1[N-]C1CCO", "electron_affinity_kj_per_mol": 177}
{"radical": "CN(C)CC(=O)NCc1ccc([NH])cc1", "anion": "CN(C)CC(=O)NCc1ccc([NH-])cc1", "electron_affinity_kj_per_mol": 178}
{"radical": "CP(C)C1NC1CC[O]", "anion": "CP(C)C1NC1CC[O-]", "electron_affinity_kj_per_mol": 223}
{"radical": "[CH2]C(=O)OCNC(=O)NCSC", "anion": "[CH2-]C(=O)OCNC(=O)NCSC", "electron_affinity_kj_per_mol": 224}
{"radical": "COC(=O)c1ccc2cccc([O])c2c1", "anion": "COC(=O)c1ccc2cccc([O-])c2c1", "electron_affinity_kj_per_mol": 251}
{"radical": "[CH2]C(=O)CC(=O)c1cccc(C(N)=O)c1", "anion": "[CH2-]C(=O)CC(=O)c1cccc(C(N)=O)c1", "electron_affinity_kj_per_mol": 272}
{"radical": "CN(C)CC(=O)[N]Cc1ccc(N)cc1", "anion": "CN(C)CC(=O)[N-]Cc1ccc(N)cc1", "electron_affinity_kj_per_mol": 282}
{"radical": "CSC[N]C(=O)NCOC(C)=O", "anion": "CSC[N-]C(=O)NCOC(C)=O", "electron_affinity_kj_per_mol": 288}
{"radical": "CSCNC(=O)[N]COC(C)=O", "anion": "CSCNC(=O)[N-]COC(C)=O", "electron_affinity_kj_per_mol": 298}
{"radical": "[C]#CCC=Cc1cccc(CC)c1", "anion": "[C-]#CCC=Cc1cccc(CC)c1", "electron_affinity_kj_per_mol": 299}
{"radical": "C=Cc1ccc(C([NH])=O)nn1", "anion": "C=Cc1ccc(C([NH-])=O)nn1", "electron_affinity_kj_per_mol": 308}
{"radical": "CC(=O)[CH]C(=O)c1cccc(C(N)=O)c1", "anion": "CC(=O)[CH-]C(=O)c1cccc(C(N)=O)c1", "electron_affinity_kj_per_mol": 313}
{"radical": "CC(=O)CC(=O)c1cccc(C([NH])=O)c1", "anion": "CC(=O)CC(=O)c1cccc(C([NH-])=O)c1", "electron_affinity_kj_per_mol": 331}